Geometry of C(=C/c1nnon1)/c1ccccc1, C9H7N3O, computed (gas phase, Å, at the energy minimum)

Rotational constants (GHz): 1.942, 0.484, 0.417

20
C(=C/c1nnon1)/c1ccccc1 C9H7N3O
C 1.257 0.438 1.609
H 0.557 2.757 -1.391
N -2.311 -2.516 -1.692
C 1.450 1.807 1.735
C -0.362 -2.273 -0.281
C 0.743 2.110 -0.545
H 1.467 -0.217 2.445
N -3.240 -0.518 -1.344
C 1.191 2.647 0.658
H 1.379 -2.147 0.810
C -1.580 -1.781 -0.900
H -0.278 -3.351 -0.296
H 0.205 0.331 -1.608
H 1.808 2.216 2.669
N -2.176 -0.544 -0.689
H 1.349 3.712 0.750
C 0.537 0.743 -0.666
C 0.776 -0.107 0.416
C 0.605 -1.564 0.322
O -3.376 -1.744 -2.004